# Reaction enthalpies from bond strengths (calculated, isolated molecules, 298.15 K, bond dissociation enthalpies in kJ/mol, ±2 kJ/mol)

C=CC1COOO1 + OO -> C=C(O)C1COOO1 + O; broken C-H in C=CC1COOO1 463, O-O in OO 210; formed C-O in C=C(O)C1COOO1 469, H-O in O 496; ΔH 673 - 965 = -292 kJ/mol

C=CNC(O)C=C + OO -> C=CC(O)O + C=CNO; broken C-N in C=CNC(O)C=C 243, O-O in OO 210; formed C-O in C=CC(O)O 349, N-O in C=CNO 204; ΔH 453 - 553 = -100 kJ/mol